Isomers (computed, gas phase, 298.15 K)

**C11H12F3N3 (±1.1 kJ/mol)**

isomer,enthalpy above the lowest of these (kJ/mol)
FC(F)(F)c1nccc(/C=N/C2CCCC2)n1,0
FC(F)(F)c1nccc(/C=N\C2CCCC2)n1,28

**C6H5F3O4 (±1 kJ/mol)**

isomer,enthalpy above the lowest of these (kJ/mol)
O=C[C@H](/C=C/C(=O)O)OC(F)(F)F,0
O=C[C@H](/C=C\C(=O)O)OC(F)(F)F,3

**C11H13F3O3 (±3 kJ/mol)**

isomer,enthalpy above the lowest of these (kJ/mol)
O[C@H](CCc1ccccc1)[C@H](O)OC(F)(F)F,0
Cc1ccc([C@H](O)[C@@H](O)COC(F)(F)F)cc1,18
O[C@@H](COC(F)(F)F)[C@H](O)Cc1ccccc1,22
OCC[C@H](O)[C@@H](O)c1ccc(C(F)(F)F)cc1,33
CO[C@](O)(CCO)c1ccc(C(F)(F)F)cc1,38
CO[C@](O)(COC(F)(F)F)Cc1ccccc1,40
COc1ccc([C@H](CO)COC(F)(F)F)cc1,78
COC(CC(F)(F)F)(OC)Oc1ccccc1,98

**C5H12N2 (±0.7 kJ/mol)**

isomer,enthalpy above the lowest of these (kJ/mol)
CN(C)C/C=C\N,0
CN(C)C/C=C/N,9